Bond lengths and angles, computed (gas phase, atoms numbered as in the SMILES, hydrogens last)

O=[N+]([O-])c1cc(O[C@@H](Br)C2SCCS2)ccc1CCO:

bond: length (Å)
- O1=N2: 1.229
- N2-O3: 1.219
- N2-C4: 1.470
- C4:C5: 1.394
- C5:C6: 1.382
- C6-O7: 1.368
- O7-C8: 1.385
- C8-Br9: 1.971
- C8-C10: 1.519
- C10-S11: 1.808
- S11-C12: 1.807
- C12-C13: 1.513
- C13-S14: 1.810
- C6:C15: 1.394
- C15:C16: 1.380
- C16:C17: 1.401
- C17-C18: 1.504
- C18-C19: 1.529
- C19-O20: 1.410
- C17:C4: 1.389
- S14-C10: 1.829
- C5-H21: 1.078
- C8-H22: 1.089
- C10-H23: 1.088
- C12-H24: 1.089
- C12-H25: 1.089
- C13-H26: 1.090
- C13-H27: 1.088
- C15-H28: 1.080
- C16-H29: 1.082
- C18-H30: 1.087
- C18-H31: 1.092
- C19-H32: 1.090
- C19-H33: 1.094
- O20-H34: 0.962

angle: value (degrees)
- O1-N2-O3: 124.0
- O1-N2-C4: 118.6
- O3-N2-C4: 117.4
- N2-C4-C5: 114.6
- N2-C4-C17: 121.4
- C5-C4-C17: 124.0
- C4-C5-C6: 118.2
- C5-C6-O7: 124.5
- C5-C6-C15: 120.1
- O7-C6-C15: 115.4
- C6-O7-C8: 119.0
- O7-C8-Br9: 110.1
- O7-C8-C10: 107.6
- Br9-C8-C10: 109.4

O=[N+]([O-])c1cc(OC(F)(F)F)cc2cccnc12:

bond: length (Å)
- O1=N2: 1.222
- N2-O3: 1.217
- N2-C4: 1.464
- C4:C5: 1.361
- C5:C6: 1.410
- C6-O7: 1.385
- O7-C8: 1.351
- C8-F9: 1.332
- C8-F10: 1.332
- C8-F11: 1.315
- C6:C12: 1.368
- C12:C13: 1.417
- C13:C14: 1.415
- C14:C15: 1.368
- C15:C16: 1.414
- C16:N17: 1.313
- N17:C18: 1.356
- C18:C4: 1.416
- C18:C13: 1.414
- C5-H19: 1.080
- C12-H20: 1.079
- C14-H21: 1.082
- C15-H22: 1.080
- C16-H23: 1.082

angle: value (degrees)
- O1-N2-O3: 126.3
- O1-N2-C4: 116.9
- O3-N2-C4: 116.7
- N2-C4-C5: 118.5
- N2-C4-C18: 118.7
- C5-C4-C18: 122.9
- C4-C5-C6: 118.7
- C5-C6-O7: 112.6
- C5-C6-C12: 121.7
- O7-C6-C12: 125.8
- C6-O7-C8: 120.2
- O7-C8-F9: 112.4
- O7-C8-F10: 112.4
- O7-C8-F11: 107.3

O=[N+]([O-])c1cc(S(=O)(=O)N[C@@H]2CCC[C@@H]2OC(F)(F)F)co1:

bond: length (Å)
- O1=N2: 1.219
- N2-O3: 1.223
- N2-C4: 1.434
- C4:C5: 1.352
- C5:C6: 1.428
- C6-S7: 1.747
- S7=O8: 1.422
- S7=O9: 1.425
- S7-N10: 1.618
- N10-C11: 1.448
- C11-C12: 1.531
- C12-C13: 1.541
- C13-C14: 1.548
- C14-C15: 1.518
- C15-O16: 1.451
- O16-C17: 1.338
- C17-F18: 1.341
- C17-F19: 1.319
- C17-F20: 1.336
- C6:C21: 1.361
- C21:O22: 1.352
- O22:C4: 1.348
- C15-C11: 1.528
- C5-H23: 1.074
- N10-H24: 1.010
- C11-H25: 1.091
- C12-H26: 1.090
- C12-H27: 1.087
- C13-H28: 1.087
- C13-H29: 1.087
- C14-H30: 1.086
- C14-H31: 1.091
- C15-H32: 1.089
- C21-H33: 1.074

angle: value (degrees)
- O1-N2-O3: 126.6
- O1-N2-C4: 117.8
- O3-N2-C4: 115.6
- N2-C4-C5: 130.2
- N2-C4-O22: 116.8
- C5-C4-O22: 113.0
- C4-C5-C6: 103.9
- C5-C6-S7: 127.9
- C5-C6-C21: 107.0
- S7-C6-C21: 125.1
- C6-S7-O8: 106.9
- C6-S7-O9: 105.4
- C6-S7-N10: 107.2
- O8-S7-O9: 123.3

O=[N+]([O-])c1cc(S(=O)(=O)N[C@@H]2CCC[C@H]2OC(F)(F)F)co1:

bond: length (Å)
- O1=N2: 1.219
- N2-O3: 1.224
- N2-C4: 1.433
- C4:C5: 1.352
- C5:C6: 1.428
- C6-S7: 1.742
- S7=O8: 1.425
- S7=O9: 1.423
- S7-N10: 1.618
- N10-C11: 1.448
- C11-C12: 1.524
- C12-C13: 1.533
- C13-C14: 1.549
- C14-C15: 1.531
- C15-O16: 1.438
- O16-C17: 1.338
- C17-F18: 1.340
- C17-F19: 1.336
- C17-F20: 1.321
- C6:C21: 1.360
- C21:O22: 1.351
- O22:C4: 1.346
- C15-C11: 1.522
- C5-H23: 1.074
- N10-H24: 1.008
- C11-H25: 1.092
- C12-H26: 1.093
- C12-H27: 1.087
- C13-H28: 1.087
- C13-H29: 1.089
- C14-H30: 1.087
- C14-H31: 1.088
- C15-H32: 1.092
- C21-H33: 1.074

angle: value (degrees)
- O1-N2-O3: 126.5
- O1-N2-C4: 117.8
- O3-N2-C4: 115.6
- N2-C4-C5: 130.1
- N2-C4-O22: 116.9
- C5-C4-O22: 113.0
- C4-C5-C6: 103.8
- C5-C6-S7: 128.1
- C5-C6-C21: 107.0
- S7-C6-C21: 124.8
- C6-S7-O8: 105.4
- C6-S7-O9: 107.6
- C6-S7-N10: 106.7
- O8-S7-O9: 123.2